# Computed deprotonation enthalpies (isolated molecules, 298.15 K, from a machine-learned potential, ±0.019 eV)

## S=C(S)CCc1ccccc1

ion formed	atom	deprotonation enthalpy (eV)
S=C([S-])CCc1ccccc1	S	14.151

## S=CCS

ion formed	atom	deprotonation enthalpy (eV)
S=CC[S-]	S	14.714

## C#CC(C)=[N+]=[N-]

ion formed	atom	deprotonation enthalpy (eV)
[C-]#CC(C)=[N+]=[N-]	C	16.075

## C#CCCC=[N+]=[N-]

ion formed	atom	deprotonation enthalpy (eV)
[C-]#CCCC=[N+]=[N-]	C	16.229